Calculated positions (Å), displacements from the relaxed shape (Å), forces (eV/Å, ±0.009) and work on the way back, half of force times distance (eV), distorted molecules. Atoms in the order of the SMILES, hydrogens last

C=C(Cl)/C=C/CCO

C1: at (2.36, 0.56, -2.27); moved by (0.05, -0.05, 0.05); force (3.04, 0.82, -5.74); work (0.09)
C2: at (1.82, 0.74, -1.17); moved by (0.01, 0.00, -0.08); force (-1.66, 1.18, 7.31); work (0.30)
Cl3: at (2.50, 2.05, -0.14); moved by (0.14, 0.00, -0.05); force (-0.62, -0.63, -0.30); work (0.04)
C4: at (0.84, -0.16, -0.53); moved by (0.04, -0.01, 0.00); force (-0.22, 0.20, -1.01); work (0.01)
C5: at (0.28, -0.06, 0.68); moved by (0.00, 0.03, -0.02); force (-0.32, -0.16, -0.25); work (0.00)
C6: at (-0.82, -0.96, 1.15); moved by (-0.04, 0.05, -0.05); force (1.12, -2.36, 1.60); work (0.12)
C7: at (-2.19, -0.25, 1.28); moved by (-0.08, 0.02, -0.07); force (3.89, 0.83, 3.24); work (0.26)
O8: at (-2.58, 0.13, 0.06); moved by (0.03, -0.06, -0.05); force (0.40, 2.96, -3.34); work (0.00)
H9: at (3.11, 1.25, -2.67); moved by (0.06, -0.04, 0.04); force (-0.27, -0.43, 0.28); work (-0.01)
H10: at (1.96, -0.13, -2.93); moved by (-0.01, 0.07, 0.02); force (-0.35, -1.32, -0.96); work (0.05)
H11: at (0.53, -0.94, -1.23); moved by (0.05, 0.00, -0.02); force (-0.09, 0.20, 0.41); work (0.01)
H12: at (0.60, 0.68, 1.38); moved by (-0.01, -0.02, 0.01); force (0.19, 0.54, 0.11); work (0.01)
H13: at (-0.87, -1.87, 0.52); moved by (0.05, -0.03, 0.01); force (-0.37, 0.71, -0.18); work (0.02)
H14: at (-0.43, -1.44, 2.13); moved by (0.07, -0.03, -0.04); force (-0.96, 1.09, -0.97); work (0.03)
H15: at (-2.89, -0.89, 1.77); moved by (-0.02, 0.06, 0.02); force (-0.90, -0.62, -0.05); work (0.01)
H16: at (-1.95, 0.59, 2.08); moved by (0.04, 0.03, 0.03); force (-0.84, -0.96, -1.63); work (0.06)
H17: at (-1.87, 0.76, -0.37); moved by (0.04, 0.05, -0.06); force (-2.05, -2.04, 1.48); work (0.14)

Sum of the work: 1.12 eV. Energy above the relaxed shape: 1.14 eV

C#CC[C@H](CO)OP(=O)(O)O

C1: at (-1.48, -3.39, 0.97); moved by (0.07, -0.04, 0.04); force (0.51, 1.36, -0.91); work (0.03)
C2: at (-1.01, -2.54, 0.25); moved by (0.00, 0.03, 0.06); force (0.19, -0.99, 0.56); work (0.00)
C3: at (-0.33, -1.58, -0.59); moved by (0.03, 0.02, 0.10); force (0.71, 0.72, -3.51); work (0.16)
C4: at (0.08, -0.29, 0.07); moved by (0.14, -0.01, 0.05); force (-4.79, 1.05, -0.47); work (0.35)
C5: at (-1.27, 0.51, 0.54); moved by (0.05, 0.11, 0.04); force (-2.38, -10.12, -6.55); work (0.75)
O6: at (-1.01, 1.49, 1.21); moved by (-0.07, -0.09, 0.00); force (1.31, 11.00, 6.45); work (0.54)
O7: at (0.56, 0.57, -0.99); moved by (-0.03, 0.01, -0.05); force (1.40, -0.70, 0.51); work (0.04)
P8: at (1.86, 1.35, -0.56); moved by (0.01, -0.08, -0.07); force (-6.01, 6.29, 0.05); work (0.28)
O9: at (2.69, 0.63, 0.27); moved by (-0.07, -0.08, -0.12); force (3.89, -3.37, 3.51); work (0.21)
O10: at (1.24, 2.80, 0.00); moved by (0.00, 0.03, -0.03); force (-2.53, -2.49, 1.64); work (0.06)
O11: at (2.50, 2.01, -1.77); moved by (0.05, 0.13, 0.10); force (0.56, 0.01, -1.93); work (0.08)
H12: at (-1.97, -4.02, 1.64); moved by (0.04, 0.03, 0.06); force (-0.40, -0.71, 0.55); work (0.00)
H13: at (-0.97, -1.32, -1.54); moved by (0.02, 0.07, 0.02); force (0.92, -0.46, 1.81); work (-0.01)
H14: at (0.66, -1.92, -1.08); moved by (0.08, 0.08, -0.02); force (-1.55, -0.26, 0.92); work (0.08)
H15: at (0.63, -0.57, 0.96); moved by (0.02, -0.11, 0.10); force (0.99, 0.96, -0.22); work (0.05)
H16: at (-2.04, 0.64, -0.32); moved by (-0.10, -0.02, 0.04); force (1.65, 0.02, 0.44); work (0.07)
H17: at (-1.76, -0.25, 1.10); moved by (0.11, 0.03, -0.06); force (-0.68, -1.06, 0.88); work (0.08)
H18: at (-1.79, 2.04, 1.53); moved by (-0.07, 0.06, -0.06); force (1.58, -1.36, -0.71); work (0.07)
H19: at (0.33, 2.63, 0.56); moved by (-0.10, 0.04, 0.02); force (3.38, 0.24, -1.97); work (0.18)
H20: at (3.19, 1.39, -1.94); moved by (-0.08, -0.02, 0.10); force (1.25, -0.15, -1.04); work (0.10)

Sum of the work: 3.14 eV. Energy above the relaxed shape: 2.98 eV